Bond strengths, calculated (gas phase, 298.15 K, some bonds left out, ±0.5 kcal/mol)

CC(=O)OC(=O)C[Si](C)(C)C:

bond  radicals formed                     bond dissociation enthalpy (kcal/mol)
C-O   C[C]=O + C[Si](C)(C)CC([O])=O       88.8
C-O   CC([O])=O + C[Si](C)(C)C[C]=O       89.2
C-Si  [CH2]C(=O)OC(C)=O + C[Si](C)C       89.9
C-C   [CH3] + C[Si](C)(C)CC(=O)O[C]=O     90.1
C-C   CC(=O)O[C]=O + [CH2][Si](C)(C)C     91.1
C-Si  CC(=O)OC(=O)C[Si](C)C + [CH3]       93.2
C-H   CC(=O)OC(=O)[CH][Si](C)(C)C + [H]   95.8
C-H   [CH2]C(=O)OC(=O)C[Si](C)(C)C + [H]  97.4
C-H   [CH2][Si](C)(C)CC(=O)OC(C)=O + [H]  101.2

NC(C=O)C(=O)NCCl:

bond  radicals formed             bond dissociation enthalpy (kcal/mol)
C-C   N[CH]C=O + O=[C]NCCl        67.2
C-C   N[CH]C(=O)NCCl + [CH]=O     68.5
C-H   N[C](C=O)C(=O)NCCl + [H]    71.6
C-Cl  [CH2]NC(=O)C(N)C=O + [Cl]   77.5
C-N   [NH2] + O=C[CH]C(=O)NCCl    79.7
C-H   NC([C]=O)C(=O)NCCl + [H]    93.6
C-H   NC(C=O)C(=O)N[CH]Cl + [H]   94.5
C-N   [NH]C(=O)C(N)C=O + [CH2]Cl  99.9
C-N   NC([C]=O)C=O + [NH]CCl      101.1
N-H   [NH]C(C=O)C(=O)NCCl + [H]   102.4
N-H   NC(C=O)C(=O)[N]CCl + [H]    113.9

COCOC(=O)CN:

bond  radicals formed         bond dissociation enthalpy (kcal/mol)
C-H   COCOC(=O)[CH]N + [H]    80.7
C-O   [CH3] + NCC(=O)OC[O]    82.3
C-N   [CH2]C(=O)OCOC + [NH2]  82.4
C-C   COCO[C]=O + [CH2]N      85.1
C-O   C[O] + [CH2]OC(=O)CN    88.5
C-O   COC[O] + NC[C]=O        95.7
C-H   CO[CH]OC(=O)CN + [H]    97.8
C-H   [CH2]OCOC(=O)CN + [H]   98.1
N-H   COCOC(=O)C[NH] + [H]    100.2

CC(C#N)CC=O:

bond  radicals formed        bond dissociation enthalpy (kcal/mol)
C-C   C[CH]C#N + [CH2]C=O    74.0
C-C   [CH3] + N#C[CH]CC=O    82.5
C-C   [CH2]C(C)C#N + [CH]=O  84.5
C-H   CC(C#N)C[C]=O + [H]    90.0
C-H   C[C](C#N)CC=O + [H]    90.9
C-H   CC(C#N)[CH]C=O + [H]   92.7
C-H   [CH2]C(C#N)CC=O + [H]  103.1
C-C   C[CH]CC=O + [C]#N      118.7

NC(=O)C1CN(Cc2ccccc2)CCO1:

bond  radicals formed                     bond dissociation enthalpy (kcal/mol)
C-N   NC(=O)C1C[N]CCO1 + [CH2]c1ccccc1    70.5
C-H   NC(=O)C1CN([CH]c2ccccc2)CCO1 + [H]  85.3
C-C   N[C]=O + [CH]1CN(Cc2ccccc2)CCO1     87.5
C-H   NC(=O)C1[CH]N(Cc2ccccc2)CCO1 + [H]  93.3
C-H   NC(=O)C1CN(Cc2ccccc2)[CH]CO1 + [H]  93.4
C-C   [CH2]N1CCOC(C(N)=O)C1 + [c]1ccccc1  96.3
C-H   NC(=O)C1CN(Cc2ccccc2)C[CH]O1 + [H]  97.9
C-N   [NH2] + O=[C]C1CN(Cc2ccccc2)CCO1    102.3
C-H   NC(=O)C1CN(Cc2c[c]ccc2)CCO1 + [H]   112.6
C-H   NC(=O)C1CN(Cc2[c]cccc2)CCO1 + [H]   112.7
C-H   NC(=O)C1CN(Cc2cc[c]cc2)CCO1 + [H]   112.8
N-H   [NH]C(=O)C1CN(Cc2ccccc2)CCO1 + [H]  116.6